# Computed conformers of CC(=O)[C@]1(C)CCCC[C@H]1Oc1ccncc1 (gas phase, atoms numbered as in the SMILES, hydrogens last, ±0.4 kJ/mol)

conformer,shape,relative energy (kJ/mol)
1,C1-C2-C4-C5 77°; C9-C10-O11-C12 -80°; C10-O11-C12-C13 -1°; C2 on C4 axial; C5 on C4 equatorial; O11 on C10 axial,0.0
2,C1-C2-C4-C5 -159°; C9-C10-O11-C12 -82°; C10-O11-C12-C13 -178°; C2 on C4 equatorial; C5 on C4 axial; O11 on C10 equatorial,4.9
3,C1-C2-C4-C5 -77°; C9-C10-O11-C12 -80°; C10-O11-C12-C13 180°; C2 on C4 axial; C5 on C4 equatorial; O11 on C10 axial,5.7